Geometry (computed, isolated molecules, Å, at the energy minimum):

49
C16H30N2O
C 0.96 3.32 0.72
C -0.69 -2.16 -1.11
H 2.41 2.08 1.69
C 0.67 3.85 -1.81
H 1.36 -0.77 -2.45
H 2.96 -0.70 -1.63
H -0.07 -3.77 0.25
N -2.17 -3.49 0.44
H -0.27 2.28 -2.94
C -2.88 -2.98 2.75
H -1.39 -4.44 2.18
C 0.02 -1.05 -0.29
C 1.90 -0.41 -1.56
O 1.44 -1.08 -0.41
N 1.71 1.01 -1.46
H -2.45 -1.12 3.71
H -3.12 -3.47 3.70
C 0.71 2.77 -2.90
H -0.34 -0.03 -0.43
C -0.83 -2.99 0.18
H 1.69 4.22 -1.63
H 3.28 0.85 -0.08
C 1.78 1.71 -2.73
H 0.45 -1.94 1.67
H -0.54 2.51 -0.61
H 1.03 1.19 1.08
H 1.66 0.98 -3.53
H 0.12 4.70 -2.22
C -1.95 -1.81 3.03
H 2.77 2.16 -2.87
H 1.68 4.14 0.68
H -2.38 -4.20 -0.24
C 0.01 3.45 -0.48
H 0.39 3.45 1.64
H -3.04 -4.86 1.74
C -0.40 -1.75 1.02
C 1.72 2.00 0.84
H -0.10 -2.59 -1.92
C -1.49 -1.04 1.79
H -1.06 -2.17 3.56
H -2.35 -0.84 1.14
H 0.87 3.25 -3.87
H 3.07 2.46 -0.77
C 2.53 1.59 -0.38
H -1.10 -0.06 2.09
C -2.33 -4.03 1.79
H -3.81 -2.60 2.33
H -1.66 -1.84 -1.48
H -0.73 4.21 -0.22

Structure: C1CCCN(CO[C@H]2C[C@@H]3NCCCC[C@@H]32)CCC1

18
C5H10ClNO
C 0.21 0.99 -0.10
H -0.07 1.32 -2.83
H -0.52 -2.43 2.46
C -0.15 -0.05 -1.15
C 0.79 0.41 1.18
H -1.67 1.14 -2.13
H 0.74 -0.61 -1.43
Cl 2.39 -0.34 0.87
H 0.98 1.20 1.90
H 0.92 1.71 -0.50
H -0.69 1.54 0.20
N 0.14 -1.82 2.01
H -1.00 -0.14 -3.14
C -0.76 0.60 -2.39
H -0.86 -0.76 -0.73
H 1.05 -2.15 1.76
C -0.21 -0.54 1.84
O -1.29 -0.08 2.17

Structure: CCC[C@H](Cl)C(N)=O

22
C5H12N2O3
H 0.37 0.76 -1.47
H 1.26 0.33 2.28
H -0.25 -0.26 3.04
C 0.17 0.45 2.34
H -1.60 -0.68 -0.96
H 0.16 2.74 0.98
H 0.21 -2.94 -1.10
C -0.60 -1.10 -0.92
O -0.38 0.22 1.03
C 0.30 -0.26 -1.85
C -0.08 -0.97 0.50
H -0.99 0.29 -3.32
H 1.55 2.61 2.08
H -0.33 -1.18 -3.53
H 0.19 3.68 2.49
H 1.31 -0.69 -1.81
H -1.40 -2.97 -0.97
C 0.47 2.74 2.02
O 0.58 -1.81 1.07
N -0.63 -2.47 -1.40
N -0.13 -0.23 -3.23
O -0.19 1.71 2.75

Structure: COCOC(=O)[C@H](N)CN